## Computed conformers (isolated molecules, atoms numbered as in the SMILES, hydrogens last, ±0.4 kJ/mol)

### CP(C)[C@@H]1C[C@H]1/C=C\Cc1ccccc1

conformer  shape                                                                         ΔE (kJ/mol)
1          C1-P2-C4-C5 162°; C5-C6-C7-C8 -155°; C7-C8-C9-C10 -73°; C8-C9-C10-C11 131°    0.00
2          C1-P2-C4-C5 163°; C5-C6-C7-C8 -155°; C7-C8-C9-C10 -100°; C8-C9-C10-C11 -146°  1.23
3          C1-P2-C4-C5 161°; C5-C6-C7-C8 -149°; C7-C8-C9-C10 108°; C8-C9-C10-C11 -52°    3.34
4          C1-P2-C4-C5 -98°; C5-C6-C7-C8 -148°; C7-C8-C9-C10 110°; C8-C9-C10-C11 123°    3.36

### CSCN(C=O)COc1ccccc1

conformer  shape                                                                                    ΔE (kJ/mol)
1          C1-S2-C3-N4 67°; S2-C3-N4-C5 -109°; C3-N4-C5-O6 3°; C3-N4-C7-O8 76°; N4-C7-O8-C9 -176°   0.00
2          C1-S2-C3-N4 -99°; S2-C3-N4-C5 -116°; C3-N4-C5-O6 180°; C3-N4-C7-O8 55°; N4-C7-O8-C9 70°  1.81
3          C1-S2-C3-N4 -166°; S2-C3-N4-C5 -97°; C3-N4-C5-O6 177°; C3-N4-C7-O8 60°; N4-C7-O8-C9 72°  5.83
4          C1-S2-C3-N4 60°; S2-C3-N4-C5 -110°; C3-N4-C5-O6 -3°; C3-N4-C7-O8 -95°; N4-C7-O8-C9 177°  6.12
5          C1-S2-C3-N4 -95°; S2-C3-N4-C5 -130°; C3-N4-C5-O6 3°; C3-N4-C7-O8 67°; N4-C7-O8-C9 -167°  7.93

### C=C(CO/C=C/S(C)(=O)=O)C1CCC1

conformer  shape                                                                                        ΔE (kJ/mol)
1          C1-C2-C3-O4 -125°; C2-C3-O4-C5 -178°; C3-O4-C5-C6 0°; C5-C6-S7-C8 -110°; C1-C2-C11-C12 -13°  0.00
2          C1-C2-C3-O4 6°; C2-C3-O4-C5 80°; C3-O4-C5-C6 -4°; C5-C6-S7-C8 -110°; C1-C2-C11-C12 11°       3.45
3          C1-C2-C3-O4 125°; C2-C3-O4-C5 -69°; C3-O4-C5-C6 176°; C5-C6-S7-C8 110°; C1-C2-C11-C12 13°    3.49
4          C1-C2-C3-O4 -5°; C2-C3-O4-C5 -81°; C3-O4-C5-C6 175°; C5-C6-S7-C8 111°; C1-C2-C11-C12 9°      5.13
5          C1-C2-C3-O4 5°; C2-C3-O4-C5 82°; C3-O4-C5-C6 -5°; C5-C6-S7-C8 110°; C1-C2-C11-C12 -57°       8.62